Distorted molecules: computed forces (eV/Å, ±0.009) and positions (Å); atoms in the order of the SMILES, hydrogens last

CN(C)C[C@H](N)C(F)(F)F:

Energy above the relaxed shape: 0.409 eV

atom	Fx (eV/Å)	Fy (eV/Å)	Fz (eV/Å)	x (Å)	y (Å)	z (Å)
C1	-1.430	-1.331	-0.531	-0.262	2.113	-1.278
N2	1.023	0.612	-0.138	-0.064	0.668	-1.008
C3	-2.963	-0.402	-1.865	1.251	0.262	-1.596
C4	-0.997	-0.736	0.456	-0.056	0.455	0.424
C5	2.888	2.275	0.049	-0.188	-1.070	0.736
N6	-1.247	-0.740	-1.237	-1.362	-1.547	0.169
C7	-0.399	-2.351	2.027	-0.179	-1.213	2.217
F8	0.000	0.692	-0.501	-0.343	-2.554	2.537
F9	0.190	0.468	-0.743	0.955	-0.886	2.847
F10	-0.303	0.493	-0.231	-1.156	-0.593	2.859
H11	0.610	-0.026	-0.284	-1.245	2.398	-0.851
H12	0.042	0.238	0.400	-0.301	2.222	-2.371
H13	0.668	0.531	0.314	0.509	2.722	-0.859
H14	1.606	0.987	0.783	2.049	0.778	-1.175
H15	0.387	-0.053	0.924	1.156	0.471	-2.692
H16	0.141	-0.315	0.227	1.376	-0.805	-1.516
H17	0.337	0.062	0.021	0.813	0.874	0.931
H18	0.413	-0.110	-0.375	-0.955	0.923	0.873
H19	-0.694	0.113	0.082	0.776	-1.554	0.425
H20	0.087	-0.086	0.643	-1.453	-1.174	-0.785
H21	-0.362	-0.320	-0.025	-1.300	-2.547	0.097

CC[C@](C)(O)OC:

Energy above the relaxed shape: 5.881 eV

atom	Fx (eV/Å)	Fy (eV/Å)	Fz (eV/Å)	x (Å)	y (Å)	z (Å)
C1	-5.710	-7.065	-1.056	-1.552	1.092	0.543
C2	-4.270	4.255	-0.033	-0.781	-0.527	0.746
C3	-6.856	9.455	-1.658	0.289	-0.599	-0.304
C4	0.136	-4.862	-3.647	-0.422	-0.665	-1.615
O5	6.176	-12.050	4.342	1.024	-1.378	0.218
O6	1.557	4.832	0.670	1.209	0.453	-0.559
C7	-8.989	-5.614	3.087	1.948	0.967	0.665
H8	0.805	0.069	1.177	-2.394	1.196	1.231
H9	3.181	3.403	-0.113	-0.883	1.806	0.592
H10	2.078	0.256	0.095	-2.311	1.075	-0.318
H11	0.753	-0.812	0.412	-0.470	-0.316	1.751
H12	1.285	2.441	0.095	-1.469	-1.493	0.679
H13	-0.247	0.589	0.740	0.323	-0.954	-2.421
H14	0.096	0.079	1.049	-0.952	0.172	-2.070
H15	0.821	2.266	0.716	-1.076	-1.663	-1.723
H16	2.267	-1.722	-1.173	1.423	-1.814	-0.490
H17	-0.089	1.564	-1.216	2.297	0.080	1.306
H18	3.168	-1.219	-1.825	0.946	1.462	1.398
H19	3.838	4.133	-1.662	2.556	1.704	0.543

C[S@](=O)[C@@H]1C[C@H]1/C=C/CC#N:

Energy above the relaxed shape: 0.604 eV

atom	Fx (eV/Å)	Fy (eV/Å)	Fz (eV/Å)	x (Å)	y (Å)	z (Å)
C1	-0.019	0.033	-0.013	2.698	-0.817	1.391
S2	0.004	0.000	-0.011	1.502	-0.422	2.670
O3	-0.005	-0.012	0.005	0.784	-1.683	2.979
C4	-0.023	-0.008	0.007	0.409	0.525	1.619
C5	0.026	0.028	-0.038	-1.049	0.464	1.936
C6	0.000	0.027	0.027	-0.520	-0.237	0.707
C7	-0.004	0.045	-0.011	-0.794	0.310	-0.629
C8	0.010	-0.052	0.048	-0.955	-0.440	-1.719
C9	0.031	0.000	0.010	-1.234	0.088	-3.099
C10	-0.335	9.112	-0.115	-1.298	1.548	-3.151
N11	0.334	-9.101	0.088	-1.344	2.819	-3.162
H12	0.000	-0.009	0.007	3.145	0.105	1.021
H13	-0.003	-0.004	-0.001	2.185	-1.351	0.594
H14	0.020	-0.014	0.012	3.458	-1.446	1.846
H15	0.007	0.007	-0.005	0.833	1.459	1.274
H16	0.004	-0.015	0.003	-1.625	1.368	1.801
H17	-0.009	-0.014	0.019	-1.343	-0.181	2.751
H18	0.001	-0.028	0.001	-0.460	-1.314	0.798
H19	-0.001	-0.025	-0.002	-0.865	1.391	-0.710
H20	-0.001	0.022	-0.011	-0.891	-1.520	-1.645
H21	0.001	0.012	-0.006	-0.461	-0.242	-3.796
H22	-0.037	-0.004	-0.013	-2.180	-0.307	-3.474